Vibrations of C[C@H]1[C@H]2C[C@@H](S)CC[C@@H]2C[C@H]1N, C10H19NS, calculated (gas phase, harmonic)

Frequencies (harmonic, cm-1): 54, 89, 138, 169, 202, 217, 236, 273, 278, 295, 302, 320, 365, 407, 432, 462, 508, 549, 610, 673, 740, 785, 791, 855, 864, 878, 902, 917, 936, 968, 990, 1016, 1038, 1061, 1067, 1088, 1097, 1105, 1132, 1158, 1165, 1177, 1204, 1241, 1252, 1268, 1273, 1287, 1298, 1308, 1323, 1336, 1341, 1347, 1368, 1377, 1389, 1403, 1408, 1416, 1435, 1485, 1493, 1496, 1500, 1506, 1520, 1660, 2693, 2966, 3004, 3015, 3020, 3022, 3035, 3035, 3037, 3044, 3058, 3070, 3083, 3086, 3093, 3106, 3122, 3495, 3580
Zero-point energy: 735 kJ/mol
Entropy at 298.15 K (vibrations below 60 cm^-1 counted as 60): 452.7 J/(mol K)
Rotational constants (GHz): 1.800, 0.439, 0.380